Conformers (calculated, gas phase, atoms numbered as in the SMILES, hydrogens last, machine-learned potential, ±0.1 kcal/mol)

C=C(C)C/N=C/S(C)(=O)=O

| conformer | shape | ΔE (kcal/mol) |
| --- | --- | --- |
| 1 | C1-C2-C4-N5 123°; C2-C4-N5-C6 -123°; N5-C6-S7-C8 -2° | 0.00 |
| 2 | C1-C2-C4-N5 -120°; C2-C4-N5-C6 -114°; N5-C6-S7-C8 4° | 0.19 |
| 3 | C1-C2-C4-N5 -6°; C2-C4-N5-C6 118°; N5-C6-S7-C8 -3° | 0.22 |

C=C(C)C/N=C\S(C)(=O)=O

| conformer | shape | ΔE (kcal/mol) |
| --- | --- | --- |
| 1 | C1-C2-C4-N5 6°; C2-C4-N5-C6 -109°; N5-C6-S7-C8 68° | 0.00 |
| 2 | C1-C2-C4-N5 131°; C2-C4-N5-C6 -117°; N5-C6-S7-C8 73° | 0.22 |
| 3 | C1-C2-C4-N5 113°; C2-C4-N5-C6 -119°; N5-C6-S7-C8 -74° | 0.57 |
| 4 | C1-C2-C4-N5 114°; C2-C4-N5-C6 -120°; N5-C6-S7-C8 178° | 0.66 |

O=C/C=C\C=C/c1ccc(F)cc1

| conformer | shape | ΔE (kcal/mol) |
| --- | --- | --- |
| 1 | O1-C2-C3-C4 179°; C3-C4-C5-C6 171°; C5-C6-C7-C8 142° | 0.00 |
| 2 | O1-C2-C3-C4 0°; C3-C4-C5-C6 179°; C5-C6-C7-C8 -91° | 2.27 |
| 3 | O1-C2-C3-C4 -173°; C3-C4-C5-C6 53°; C5-C6-C7-C8 -144° | 3.07 |

CN(CCCO)C(=O)CCc1ccccc1

| conformer | shape | ΔE (kcal/mol) |
| --- | --- | --- |
| 1 | C1-N2-C3-C4 -67°; N2-C3-C4-C5 -62°; C3-C4-C5-O6 -64°; C4-C5-O6-H26 162°; C1-N2-C7-O8 -1° | 0.00 |
| 2 | C1-N2-C3-C4 101°; N2-C3-C4-C5 -66°; C3-C4-C5-O6 67°; C4-C5-O6-H26 66°; C1-N2-C7-O8 179° | 2.05 |
| 3 | C1-N2-C3-C4 -91°; N2-C3-C4-C5 178°; C3-C4-C5-O6 -64°; C4-C5-O6-H26 178°; C1-N2-C7-O8 175° | 4.46 |
| 4 | C1-N2-C3-C4 -92°; N2-C3-C4-C5 178°; C3-C4-C5-O6 -64°; C4-C5-O6-H26 179°; C1-N2-C7-O8 174° | 4.46 |
| 5 | C1-N2-C3-C4 -85°; N2-C3-C4-C5 -180°; C3-C4-C5-O6 -64°; C4-C5-O6-H26 178°; C1-N2-C7-O8 170° | 4.74 |